## Reaction enthalpies from bond strengths (computed, isolated molecules, 298.15 K, bond dissociation enthalpies in kJ/mol, ±2 kJ/mol)

COC(NC(C)=O)NC(=O)c1ccccc1 + water (O) → CC(=O)NO + COCNC(=O)c1ccccc1; broken N-C in COC(NC(C)=O)NC(=O)c1ccccc1 399, O-H in water (O) 496; formed N-O in CC(=O)NO 294, C-H in COCNC(=O)c1ccccc1 394; ΔH 895 - 688 = 207 kJ/mol

C#CN1CC(C=O)CC1=O + chlorine (ClCl) → hydrogen chloride (Cl) + C#CN1CC(C=O)C(Cl)C1=O; broken H-C in C#CN1CC(C=O)CC1=O 397, Cl-Cl in chlorine (ClCl) 242; formed H-Cl in hydrogen chloride (Cl) 431, C-Cl in C#CN1CC(C=O)C(Cl)C1=O 315; ΔH 639 - 746 = -107 kJ/mol